Calculated positions (pm), relaxed molecules. Atoms in no particular order

H1: at (272.3, 38.9, -158.7)
C2: at (-168.1, -113.0, 347.6)
C3: at (141.9, -126.8, 16.0)
C4: at (-54.2, -8.2, -88.5)
C5: at (83.8, -26.9, -80.9)
H6: at (175.7, 205.8, -311.3)
H7: at (-22.1, 331.1, -371.1)
H8: at (87.1, -220.8, 10.6)
C9: at (136.2, -74.8, 157.6)
H10: at (-217.0, 97.5, -179.7)
H11: at (199.3, 10.1, 182.0)
H12: at (245.6, -147.3, -10.7)
Cl13: at (-290.9, -235.0, 298.9)
C14: at (-109.5, 85.6, -174.5)
H15: at (-3.1, -249.9, 402.8)
H16: at (-174.1, 289.0, -319.6)
C17: at (55.7, -122.7, 248.7)
H18: at (-119.5, -68.1, -26.1)
C19: at (110.7, 146.3, -248.3)
H20: at (-181.2, -27.3, 282.4)
C21: at (-30.2, -168.9, 336.2)
C22: at (164.9, 51.7, -162.1)
H23: at (-192.6, -86.0, 449.9)
C24: at (-27.3, 164.6, -255.3)
N25: at (-83.1, 255.0, -346.2)

Bonds of each atom but hydrogen, with their lengths:
C2: Cl13 179.8, H20 108.5, C21 149.2, H23 108.6
C3: C5 150.8, H8 108.9, C9 151.0, H12 109.0
C4: C5 139.5, C14 138.8, H18 108.4
C5: C3 150.8, C4 139.5, C22 139.1
C9: C3 151.0, H11 108.6, C17 130.7
Cl13: C2 179.8
C14: C4 138.8, H10 108.3, C24 139.7
C17: C9 130.7, C21 131.0
C19: H6 108.3, C22 139.0, C24 139.4
C21: C2 149.2, H15 108.3, C17 131.0
C22: H1 108.2, C5 139.1, C19 139.0
C24: C14 139.7, C19 139.4, N25 139.8
N25: H7 100.7, H16 100.7, C24 139.8

Double bonds: C9=C17, C17=C21
Aromatic bonds: C4:C5, C4:C14, C5:C22, C14:C24, C19:C22, C19:C24

SMILES: Nc1ccc(CC=C=CCCl)cc1

Atoms in the order of the SMILES: N25, C24, C14, C4, C5, C3, C9, C17, C21, C2, Cl13, C22, C19

C1: at (262.1, 33.3, 56.7)
H2: at (46.0, 276.5, 264.1)
H3: at (-61.8, 119.7, 106.7)
C4: at (243.0, 207.5, 217.9)
C5: at (-248.3, -174.7, -232.4)
C6: at (-116.4, -195.3, -160.4)
O7: at (232.8, 374.9, 375.7)
C8: at (-238.4, -277.9, -124.7)
C9: at (123.0, 29.4, 41.8)
H10: at (430.3, 124.8, 156.8)
H11: at (-433.2, -67.4, -245.1)
N12: at (306.0, 301.1, 311.1)
C13: at (-65.2, -95.9, -65.5)
C14: at (-330.8, -50.5, -212.0)
C15: at (323.1, 121.6, 144.5)
H16: at (-286.0, -255.1, -30.3)
H17: at (-237.5, -382.5, -151.2)
O18: at (428.1, 299.9, 319.1)
C19: at (104.7, 207.5, 205.5)
H20: at (-290.4, 33.7, -268.2)
H21: at (323.2, -34.6, -1.2)
H22: at (-334.9, -22.0, -107.0)
H23: at (-248.8, -213.0, -333.6)
H24: at (-39.9, -246.3, -217.4)
H25: at (136.5, -121.0, -113.2)
C26: at (45.7, 118.7, 117.4)
C27: at (65.0, -67.2, -51.6)
H28: at (-138.1, -45.2, -3.2)

Bonds of each atom but hydrogen, with their lengths:
C1: C9 140.0, C15 138.7, H21 108.1
C4: N12 146.3, C15 138.5, C19 138.9
C5: C6 151.7, C8 149.5, C14 150.5, H23 108.2
C6: C5 151.7, C8 151.6, C13 146.7, H24 108.2
O7: N12 122.4
C8: C5 149.5, C6 151.6, H16 108.2, H17 107.9
C9: C1 140.0, C26 140.2, C27 146.4
N12: C4 146.3, O7 122.4, O18 122.4
C13: C6 146.7, C27 134.0, H28 108.5
C14: C5 150.5, H11 108.9, H20 109.0, H22 108.9
C15: C1 138.7, C4 138.5, H10 108.0
O18: N12 122.4
C19: H2 107.9, C4 138.9, C26 138.3
C26: H3 108.0, C9 140.2, C19 138.3
C27: C9 146.4, C13 134.0, H25 108.6

Double bonds: N12=O18, C13=C27
Aromatic bonds: C1:C9, C1:C15, C4:C15, C4:C19, C9:C26, C19:C26

SMILES: C[C@@H]1C[C@@H]1/C=C/c1ccc([N+](=O)[O-])cc1

Atoms in the order of the SMILES: C14, C5, C8, C6, C13, C27, C9, C26, C19, C4, N12, O18, O7, C15, C1

H1: at (203.3, 25.6, -146.4)
C2: at (-67.9, -28.2, 129.7)
C3: at (9.5, -119.6, 188.2)
H4: at (148.1, 266.3, -145.7)
H5: at (92.6, -84.8, -90.6)
H6: at (-25.8, 305.9, -95.9)
H7: at (-18.0, -267.2, 54.0)
H8: at (49.7, -101.3, 286.7)
N9: at (48.2, -238.3, 124.4)
O10: at (-121.8, -56.3, 6.2)
N11: at (106.4, -1.8, -146.4)
C12: at (49.5, 231.8, -117.9)
C13: at (-120.3, 55.2, -82.4)
H14: at (-169.0, 19.8, -173.1)
H15: at (-93.1, 66.7, 174.9)
C16: at (19.2, 101.6, -113.3)
H17: at (67.5, -313.7, 188.0)
H18: at (-178.0, 137.9, -40.5)

Bonds of each atom but hydrogen, with their lengths:
C2: C3 133.3, O10 137.6, H15 108.1
C3: C2 133.3, H8 107.9, N9 140.2
N9: C3 140.2, H7 100.9, H17 100.5
O10: C2 137.6, C13 142.4
N11: H1 100.7, H5 101.0, C16 139.3
C12: H4 108.1, H6 107.9, C16 133.8
C13: O10 142.4, H14 108.9, C16 150.2, H18 109.2
C16: N11 139.3, C12 133.8, C13 150.2

Double bonds: C2=C3, C12=C16

SMILES: C=C(N)CO/C=C\N

Atoms in the order of the SMILES: C12, C16, N11, C13, O10, C2, C3, N9

H1: at (-241.6, 116.5, -100.4)
C2: at (-3.2, -91.1, 131.4)
C3: at (63.2, -27.4, -175.0)
H4: at (-67.8, -156.6, 189.7)
H5: at (-385.8, 58.3, -12.4)
H6: at (-286.8, 191.0, 55.0)
C7: at (113.1, -47.6, 218.0)
H8: at (146.4, 31.0, 383.9)
H9: at (259.5, 46.7, -230.1)
H10: at (218.0, -79.9, -45.5)
O11: at (229.2, -54.2, 188.0)
C12: at (-286.0, 99.0, -2.8)
O13: at (68.8, 0.5, 335.2)
C14: at (155.1, 56.8, -258.8)
H15: at (143.0, 29.0, -363.1)
N16: at (121.7, -91.6, -71.1)
C17: at (-82.8, 31.0, 87.5)
N18: at (46.1, -169.3, 17.7)
O19: at (-209.9, -1.8, 65.4)
H20: at (-34.1, -201.0, -36.2)
H21: at (124.9, 160.7, -247.4)
O22: at (-56.2, -39.4, -198.1)
O23: at (-34.5, 139.7, 69.0)

Bonds of each atom but hydrogen, with their lengths:
C2: H4 108.9, C7 151.4, C17 152.2, N18 146.5
C3: C14 150.2, N16 135.4, O22 122.2
C7: C2 151.4, O11 120.1, O13 134.2
O11: C7 120.1
C12: H1 108.6, H5 108.2, H6 108.7, O19 143.5
O13: C7 134.2, H8 96.6
C14: C3 150.2, H9 108.7, H15 108.6, H21 108.8
N16: C3 135.4, H10 100.3, N18 140.1
C17: C2 152.2, O19 133.1, O23 120.4
N18: C2 146.5, N16 140.1, H20 101.7
O19: C12 143.5, C17 133.1
O22: C3 122.2
O23: C17 120.4

Double bonds: C3=O22, C7=O11, C17=O23

SMILES: COC(=O)[C@@H](NNC(C)=O)C(=O)O

Atoms in the order of the SMILES: C12, O19, C17, O23, C2, N18, N16, C3, C14, O22, C7, O11, O13

C1: at (-135.5, -64.7, 34.0)
H2: at (77.9, 70.4, 194.7)
C3: at (-17.6, -35.5, -34.6)
C4: at (158.4, 45.9, 125.1)
H5: at (-155.0, 96.7, -315.5)
H6: at (64.6, 45.7, -215.1)
C7: at (-26.1, 22.6, -161.0)
C8: at (-259.3, -36.0, -22.0)
H9: at (193.3, -76.2, -46.3)
O10: at (326.8, -101.1, 211.8)
C11: at (-150.0, 51.5, -217.5)
H12: at (-130.1, -111.3, 131.7)
C13: at (-266.8, 22.5, -148.0)
H14: at (327.5, 94.5, 260.4)
H15: at (-363.0, 44.8, -191.8)
C16: at (281.7, 10.3, 206.0)
H17: at (-349.7, -59.6, 32.2)
Cl18: at (196.0, 199.0, 40.1)
C19: at (115.6, -63.5, 29.1)
H20: at (111.6, -156.1, 86.7)

Bonds of each atom but hydrogen, with their lengths:
C1: C3 139.5, C8 138.9, H12 108.4
C3: C1 139.5, C7 139.4, C19 150.3
C4: H2 109.2, C16 151.7, Cl18 179.1, C19 151.7
C7: C3 139.4, H6 108.1, C11 139.2
C8: C1 138.9, C13 139.1, H17 108.0
O10: C16 120.3
C11: H5 108.0, C7 139.2, C13 139.0
C13: C8 139.1, C11 139.0, H15 108.0
C16: C4 151.7, O10 120.3, H14 110.2
Cl18: C4 179.1
C19: C3 150.3, C4 151.7, H9 109.0, H20 109.1

Double bond: O10=C16
Aromatic bonds: C1:C3, C1:C8, C3:C7, C7:C11, C8:C13, C11:C13

SMILES: O=C[C@@H](Cl)Cc1ccccc1

Atoms in the order of the SMILES: O10, C16, C4, Cl18, C19, C3, C7, C11, C13, C8, C1

H1: at (-255.4, 331.8, -129.5)
H2: at (323.9, -34.1, -66.7)
H3: at (28.2, 255.8, 76.7)
H4: at (44.2, -384.7, 138.3)
O5: at (87.2, 39.0, -28.4)
C6: at (50.2, -184.9, 62.7)
C7: at (318.9, -235.5, 9.7)
C8: at (-139.1, 14.0, -109.0)
C9: at (240.3, -334.8, 68.0)
H10: at (-219.6, 242.0, 134.4)
O11: at (-273.4, 4.7, -67.2)
C12: at (264.4, -112.3, -21.9)
H13: at (-105.5, -87.3, -130.3)
C14: at (106.7, -308.5, 93.8)
C15: at (-48.4, 74.2, -1.7)
H16: at (282.9, -431.0, 92.4)
H17: at (-129.0, 72.1, -201.2)
O18: at (-282.1, 280.8, -52.7)
C19: at (-179.1, 290.7, 45.9)
H20: at (-78.9, 34.8, 95.7)
H21: at (-16.3, 265.6, -92.6)
H22: at (-162.0, 395.6, 70.3)
C23: at (-48.1, 226.2, 4.4)
C24: at (129.7, -86.3, 4.9)
H25: at (-54.5, -168.3, 82.9)
H26: at (-308.6, 94.7, -67.5)
H27: at (423.3, -254.3, -11.3)

Bonds of each atom but hydrogen, with their lengths:
O5: C15 142.6, C24 136.4
C6: C14 139.4, C24 139.2, H25 107.9
C7: C9 139.4, C12 138.4, H27 108.1
C8: O11 141.0, H13 108.8, C15 152.9, H17 109.4
C9: C7 139.4, C14 138.6, H16 108.0
O11: C8 141.0, H26 96.6
C12: H2 108.0, C7 138.4, C24 139.8
C14: H4 108.1, C6 139.4, C9 138.6
C15: O5 142.6, C8 152.9, H20 109.4, C23 152.1
O18: H1 96.0, C19 142.9
C19: H10 108.8, O18 142.9, H22 109.0, C23 151.8
C23: H3 109.2, C15 152.1, C19 151.8, H21 109.4
C24: O5 136.4, C6 139.2, C12 139.8

Aromatic bonds: C6:C14, C6:C24, C7:C9, C7:C12, C9:C14, C12:C24

SMILES: OCC[C@@H](CO)Oc1ccccc1

Atoms in the order of the SMILES: O18, C19, C23, C15, C8, O11, O5, C24, C12, C7, C9, C14, C6

H1: at (79.1, -136.6, 53.7)
H2: at (179.3, 93.4, 78.7)
C3: at (-117.1, -69.8, -5.3)
C4: at (30.8, -51.6, 7.2)
O5: at (-179.1, -151.2, 54.2)
H6: at (22.1, 168.4, 16.3)
O7: at (100.2, 9.4, -99.6)
Br8: at (-203.4, 54.7, -127.0)
C9: at (88.1, 82.9, 21.6)

Bonds of each atom but hydrogen, with their lengths:
C3: C4 149.5, O5 118.4, Br8 194.3
C4: H1 108.3, C3 149.5, O7 141.2, C9 146.9
O5: C3 118.4
O7: C4 141.2, C9 142.3
Br8: C3 194.3
C9: H2 108.1, C4 146.9, H6 108.1, O7 142.3

Double bond: C3=O5

SMILES: O=C(Br)[C@@H]1CO1

Atoms in the order of the SMILES: O5, C3, Br8, C4, C9, O7

N1: at (361.6, -232.4, 267.2)
C2: at (-37.8, -55.7, 61.0)
C3: at (-192.2, 115.8, -150.2)
H4: at (-126.8, -87.1, -179.2)
H5: at (27.8, -229.6, 168.7)
Cl6: at (-355.0, -99.8, -123.3)
C7: at (-2.3, 68.9, 8.4)
C8: at (222.6, 38.0, 92.8)
H9: at (323.7, 73.8, 106.1)
H10: at (156.2, 212.3, -11.4)
C11: at (283.3, -167.5, 211.8)
C12: at (186.4, -87.2, 143.1)
C13: at (128.4, 115.2, 27.1)
H14: at (-258.0, 191.0, -191.7)
C15: at (-211.6, -22.9, -200.3)
H16: at (-139.8, -90.8, 52.4)
C17: at (-98.9, 154.6, -62.1)
C18: at (55.7, -133.6, 127.6)
H19: at (-232.1, -23.4, -307.0)
H20: at (-91.1, 260.6, -41.1)

Bonds of each atom but hydrogen, with their lengths:
N1: C11 115.8
C2: C7 139.8, H16 108.2, C18 138.7
C3: H14 108.2, C15 148.7, C17 134.1
Cl6: C15 180.0
C7: C2 139.8, C13 139.9, C17 147.1
C8: H9 108.1, C12 139.7, C13 138.4
C11: N1 115.8, C12 143.4
C12: C8 139.7, C11 143.4, C18 139.6
C13: C7 139.9, C8 138.4, H10 108.1
C15: C3 148.7, H4 108.4, Cl6 180.0, H19 108.7
C17: C3 134.1, C7 147.1, H20 108.3
C18: C2 138.7, H5 108.1, C12 139.6

Double bond: C3=C17
Triple bond: N1#C11
Aromatic bonds: C2:C7, C2:C18, C7:C13, C8:C12, C8:C13, C12:C18

SMILES: N#Cc1ccc(/C=C\CCl)cc1

Atoms in the order of the SMILES: N1, C11, C12, C8, C13, C7, C17, C3, C15, Cl6, C2, C18